Computed enthalpies of isomers (gas phase, 298.15 K, machine-learned potential, ±0.3 kcal/mol):

C5H10O2SSi

isomer,ΔH relative to the lowest isomer listed (kcal/mol)
C=C(/C=C/[SiH3])S(C)(=O)=O,0.0
C=C(/C=C\[SiH3])S(C)(=O)=O,1.6

C12H16S

isomer,ΔH relative to the lowest isomer listed (kcal/mol)
CC(C)C/C=C\c1cccc(S)c1,1.8
CC(C)C/C=C/c1cccc(S)c1,0.0

C17H28N2OS

isomer,ΔH relative to the lowest isomer listed (kcal/mol)
CCO[C@H]1C[C@H]2[C@@H]1CCN[C@@H]2[C@H](C#N)CC[C@@H]1CCCS1,0.3
CCO[C@H]1C[C@@H]2[C@H]1CCN[C@@H]2[C@@H](C#N)CC[C@H]1CCCS1,0.0
CCO[C@H]1C[C@H]2[C@H]1CCN[C@H]2[C@H](C#N)CC[C@@H]1CCCS1,12.1
CCO[C@H]1C[C@H]2[C@H]1CCN[C@H]2[C@@H](C#N)CC[C@@H]1CCCS1,13.2

C10H19NO

isomer,ΔH relative to the lowest isomer listed (kcal/mol)
CC(C)[C@H]1CC[C@H](N(C)C)C1=O,0.0
CC(C)[C@H]1CC[C@@H](N(C)C)C1=O,0.7

C16H24N2O2S

isomer,ΔH relative to the lowest isomer listed (kcal/mol)
CO[C@H](C)Oc1cscc1/C=N\[C@H]1CC[C@H]2CNC[C@H]2C1,7.1
CO[C@H](C)Oc1cscc1/C=N/[C@H]1CC[C@H]2CNC[C@H]2C1,2.0
CO[C@H](C)Oc1cscc1/C=N/[C@@H]1CC[C@H]2CNC[C@H]2C1,0.0
CO[C@H](C)Oc1cscc1/C=N/[C@H]1CC[C@@H]2CNC[C@H]2C1,0.1

C13H29B2BrN2O5S

isomer,ΔH relative to the lowest isomer listed (kcal/mol)
CN[C@]1(N)C[C@H](B(O)O)[C@H](Br)C[C@@]1(SC)C(C)(C)O[C@@H](C)B(O)O,2.5
CN[C@]1(N)C[C@H](B(O)O)[C@H](Br)C[C@]1(SC)C(C)(C)O[C@@H](C)B(O)O,6.3
CN[C@]1(N)C[C@H](B(O)O)[C@@H](Br)C[C@]1(SC)C(C)(C)O[C@H](C)B(O)O,4.7
CN[C@]1(N)C[C@@H](B(O)O)[C@H](Br)C[C@]1(SC)C(C)(C)O[C@H](C)B(O)O,0.0

C6H14N2

isomer,ΔH relative to the lowest isomer listed (kcal/mol)
CNC1(N)CCCC1,0.0
CN(C)[C@]1(C)C[C@H]1N,26.6
C1CCNCNCC1,11.8

C7H8F2O

isomer,ΔH relative to the lowest isomer listed (kcal/mol)
CC(=O)/C=C/C=C\C(F)F,2.0
CC(=O)/C=C\C=C/C(F)F,4.2
CC(=O)/C=C\C=C\C(F)F,1.4
CC(=O)/C=C/C=C/C(F)F,0.0